## Geometry (calculated, isolated molecules, Å, at the energy minimum)

### C[S@@](=O)/C=C\[C@H](C=O)C1CC1, C8H12O2S

23
C[S@@](=O)/C=C\[C@H](C=O)C1CC1
C 1.1059 -0.6931 0.8595
O 3.4273 -0.8446 -0.6472
C 0.1617 -1.3980 1.4850
C 0.1963 1.8600 -1.8775
H -3.4505 -1.5131 1.6147
H 0.5010 2.8524 -2.1716
H 1.4473 1.9303 -0.0552
H -1.3993 0.9140 -0.6672
H -2.3199 -0.1279 1.7108
H 1.9838 -0.4327 1.4404
H 0.0188 1.1750 -2.6939
O -1.5547 -1.5522 -0.5713
C 1.1055 -0.1903 -0.5509
H 0.2944 -1.7002 2.5183
H 2.5095 -0.0486 -2.2482
H -2.2329 -1.4545 2.9175
C 0.7715 1.2907 -0.6095
C -0.6683 1.7097 -0.6560
S -1.3207 -2.0827 0.7946
H -0.9483 2.6060 -0.1240
C 2.4551 -0.3880 -1.1987
H 0.3627 -0.7176 -1.1522
C -2.4461 -1.1946 1.8825

Rotational constants (GHz): 1.330, 0.674, 0.525

### NCN1CC[C@@H](CO)CC1=O, C7H14N2O2

25
NCN1CC[C@@H](CO)CC1=O
H -0.4481 -0.2964 -2.3796
N 1.2429 0.5111 0.4520
C -2.1702 -1.7674 -0.8299
O -2.7498 -1.3802 -2.0675
C 0.4665 -0.0601 1.4182
H 2.2422 3.4702 1.3659
C 0.8234 0.6417 -0.9406
N 1.5588 2.7316 1.2688
C -0.6261 -1.0059 0.9697
H -1.3816 -1.0022 1.7528
H -2.9416 -1.9044 -0.0663
H -3.3658 -2.0601 -2.3424
H -0.1846 -2.0075 0.9512
H 2.9108 1.6666 0.1034
H 0.5140 -1.4273 -1.4267
C 2.2151 1.4791 0.9196
H 1.1085 2.6165 2.1683
H 1.7257 0.6741 -1.5522
O 0.6738 0.1400 2.6075
H 2.7515 1.0216 1.7501
H -1.6236 -2.7116 -0.9365
C -0.0664 -0.5009 -1.3808
H -1.7713 0.2562 -0.3378
H 0.3055 1.5967 -1.0695
C -1.2099 -0.6815 -0.3975

Rotational constants (GHz): 2.323, 0.625, 0.539

### CC(=O)[C@@H]1CCN(N(C)C)C1, C8H16N2O

27
CC(=O)[C@@H]1CCN(N(C)C)C1
N 0.6163 0.5290 -0.5500
C -0.2197 -0.3064 -1.4164
C -0.0066 0.4505 0.7607
H 2.4373 1.9916 -1.5378
C 2.6760 0.9330 -1.5828
H -1.8574 1.0760 -1.6338
H -0.1303 -1.3738 -1.1756
H -1.3719 0.2547 3.1784
C -1.6147 0.1862 -1.0577
C 2.3451 -1.1640 -0.4737
H -2.8070 -0.7855 3.3856
H -2.9714 0.9130 2.8823
H 1.7876 -1.6741 0.3095
H 0.0376 -0.1606 -2.4640
H 0.2150 -0.5075 1.2576
H 3.4055 -1.2594 -0.2489
C -1.5154 0.5398 0.4386
H 2.1480 -1.6656 -1.4300
C -2.2851 -0.3979 1.3478
C -2.3638 0.0112 2.7968
H 0.3578 1.2536 1.3964
H 3.7518 0.8006 -1.4753
H -2.3751 -0.5712 -1.2293
H 2.3800 0.5428 -2.5668
N 2.0112 0.2533 -0.4874
H -1.8635 1.5560 0.6271
O -2.7872 -1.4255 0.9485

Rotational constants (GHz): 2.319, 0.607, 0.576

### O[C@@H](CCc1ccccc1)Cc1ccccc1, C16H18O

35
O[C@@H](CCc1ccccc1)Cc1ccccc1
C 3.6747 0.8642 -2.1398
C -1.8197 -1.3614 3.9864
C -0.7785 -0.7114 4.6374
H -0.4780 -1.0216 5.6279
H -2.9434 0.1804 0.4356
C 3.2480 -0.3886 -1.7134
C 1.0390 0.0322 -2.6151
C 2.7863 1.7009 -2.8080
H 0.7945 1.9397 -3.5670
O -1.0429 -1.5726 -0.2798
H -1.2940 1.3244 -1.8516
C -1.3289 0.2349 -1.7732
C -0.1263 0.3449 4.0075
H -2.3560 -0.0790 -1.9744
C -0.3925 -0.3859 -2.8149
C -0.5140 0.7438 2.7347
H -0.7265 -0.0862 -3.8097
H -0.4698 -1.4703 -2.7547
C -0.9781 -0.1526 -0.3514
H -0.0019 1.5646 2.2481
C 1.9399 -0.7992 -1.9497
H 0.0444 0.1755 -0.1299
H 3.1121 2.6733 -3.1504
H -3.0222 -1.4613 2.2087
H 0.6832 0.8571 4.5083
H 4.6913 1.1837 -1.9593
H -0.8702 -1.8283 0.6310
H 1.6040 -1.7703 -1.6096
H 3.9330 -1.0470 -1.1974
C -1.9222 0.4911 0.6641
C -2.2071 -0.9565 2.7113
H -2.3327 -2.1811 4.4691
H -1.8651 1.5758 0.5511
C -1.5610 0.1008 2.0701
C 1.4803 1.2855 -3.0420

Rotational constants (GHz): 0.865, 0.236, 0.210

### C#CN1CC[C@@H]2O[C@@H](NC(C)=O)[C@](N)(CN)[C@@]2(C(F)(F)F)[C@H]1Cl, C13H18ClF3N4O2

41
C#CN1CC[C@@H]2O[C@@H](NC(C)=O)[C@](N)(CN)[C@@]2(C(F)(F)F)[C@H]1Cl
C -1.2874 0.4573 -0.7534
H 1.7240 2.2106 -0.3911
H 1.3666 -4.2240 0.9597
C -4.2557 2.6984 -0.0841
H -4.5046 2.1494 0.8209
N -2.4107 1.1313 -0.1809
C 1.3616 -0.8147 -1.5288
F 0.5248 -0.4325 -2.4960
H -0.8255 3.1575 -1.4556
C -0.4025 -1.4052 0.2724
H -0.6346 -1.1389 1.3100
C -0.1732 -2.8929 0.2142
C 1.9875 -0.9197 0.8431
H -1.3086 0.6843 -1.8141
O -2.8146 2.4580 -1.9734
H -0.5676 2.2525 1.1514
C -3.1068 2.0898 -0.8450
C 0.0858 0.8598 -0.0942
O -1.4355 -0.9529 -0.5804
C 1.0306 -3.2008 1.1007
Cl 1.8004 -0.4225 2.6009
H -5.1208 2.7353 -0.7402
H 2.9089 -0.4327 0.5476
C 4.4684 -3.1924 1.5056
H -2.5890 0.9746 0.7956
H -0.0133 -3.2327 -0.8042
F 2.5025 -0.1222 -1.7060
H 0.5992 1.3492 1.8257
N 2.1749 -2.3336 0.7770
H -1.0460 -3.4090 0.6132
H 0.7666 -3.0705 2.1552
H 0.4802 4.0189 -0.9985
F 1.6530 -2.0861 -1.7921
H -3.9901 3.7211 0.1778
C 0.7675 2.0010 -0.8737
N -0.2369 1.2971 1.2618
H 5.4255 -3.5539 1.7846
C 0.8086 -0.5430 -0.0936
H 0.9696 1.7167 -1.9040
N -0.0679 3.1995 -0.7805
C 3.3850 -2.7820 1.1725

Rotational constants (GHz): 0.463, 0.176, 0.168

### C#CN1CC[C@@H]2O[C@@H](NC(C)=O)[C@](N)(CN)[C@]2(C(F)(F)F)[C@@H]1Cl, C13H18ClF3N4O2

41
C#CN1CC[C@@H]2O[C@@H](NC(C)=O)[C@](N)(CN)[C@]2(C(F)(F)F)[C@@H]1Cl
H -0.4090 -6.3912 1.0167
F 3.2020 -0.2035 0.3620
C 0.6366 -0.9542 2.7351
C -1.8376 4.5607 -0.6088
H 0.2685 -0.3764 3.5824
H -1.4456 1.3997 -2.6296
C 0.0225 0.0145 -2.2241
O -0.6136 0.5590 1.3681
H 0.4438 -2.6881 -0.7470
C -0.0421 -4.1612 1.1808
N -0.4867 1.2074 -2.9028
F 2.7109 -2.2696 0.5409
C 0.6599 -0.0539 1.5213
H -1.4667 4.9241 -1.5661
H -1.2851 -1.9011 2.4303
C 0.8752 -0.7533 0.1662
H -1.1940 4.9318 0.1854
H -0.1170 -2.8891 3.3230
H -0.1276 2.9403 0.3744
N 1.4321 1.4602 -0.8131
H -1.7380 0.6082 -0.3431
H -0.6822 -0.8148 -2.2336
O -2.7717 2.4656 -1.2754
N 0.2146 -2.8401 1.2846
H 1.0893 2.1243 -1.5028
Cl -1.7162 -1.9281 -0.2953
C 2.3509 -1.1400 -0.0653
H 0.9278 -0.3038 -2.7392
H 1.4298 0.7101 1.6373
C 0.0743 -2.0900 0.0812
C 0.4135 0.4018 -0.7888
H -2.8465 4.9387 -0.4739
C -1.8940 3.0563 -0.6643
F 2.5919 -1.3215 -1.3769
C -0.7886 0.9848 0.0218
H 1.6581 -1.2673 2.9559
C -0.2400 -5.3472 1.0940
H -0.4846 1.0636 -3.9021
C -0.2302 -2.1747 2.5125
N -0.8837 2.4118 -0.0235
H 2.2988 1.1062 -1.1980

Rotational constants (GHz): 0.400, 0.197, 0.175